Proton affinities (calculated, gas phase, 298.15 K, ±2 kJ/mol)

C1=CC(C2CO2)CCC1

ion formed: atom; proton affinity (kJ/mol)
- C1=CC(C2C[OH+]2)CCC1: O; 838

N#CCC1C=C1[N+](=O)[O-]

- [NH+]#CCC1C=C1[N+](=O)[O-]: N; 788

NC(=O)CCl

- NC(=[OH+])CCl: O; 840

C=CCC(C)=CB(O)O

- C=CCC(C)=CB(O)[OH2+]: O; 819

C#CCC(CCN)=NC

- C#CCC(CCN)=[NH+]C: N; 1000
- C#CCC(CC[NH3+])=NC: N; 981

CC#CC1=NCCO1

- CC#CC1=[NH+]CCO1: N; 948